Calculated positions (pm), a relaxed molecule. Atoms in the order of the SMILES, hydrogens last

atom x y z
O1 110.3 236.0 -53.7
N2 165.6 108.4 -31.5
C3 74.2 19.1 -26.8
C4 119.5 -122.2 -3.8
C5 269.9 -136.8 2.5
Cl6 312.9 -308.6 27.7
C7 -71.4 49.3 -42.6
C8 -177.4 -62.2 -28.5
C9 -270.1 41.9 37.9
C10 -144.8 126.0 70.4
H11 188.4 291.5 -56.0
H12 79.5 -185.5 -83.2
H13 75.6 -159.4 89.2
H14 317.4 -105.0 -89.5
H15 312.5 -80.9 85.1
H16 -85.8 103.5 -136.2
H17 -146.6 -137.5 43.8
H18 -211.5 -111.7 -119.1
H19 -332.7 91.9 -35.8
H20 -332.1 8.7 120.8
H21 -103.4 99.8 167.9
H22 -150.1 234.1 61.6

Bonds of each atom but hydrogen, with their lengths:
O1: N2 140.8, H11 95.8
N2: O1 140.8, C3 127.9
C3: N2 127.9, C4 150.2, C7 149.5
C4: C3 150.2, C5 151.2, H12 109.1, H13 109.4
C5: C4 151.2, Cl6 178.9, H14 108.3, H15 108.5
Cl6: C5 178.9
C7: C3 149.5, C8 154.5, C10 155.0, H16 109.1
C8: C7 154.5, C9 154.4, H17 108.8, H18 108.7
C9: C8 154.4, C10 154.4, H19 108.9, H20 108.7
C10: C7 155.0, C9 154.4, H21 109.1, H22 108.6

Double bond: N2=C3

SMILES: O/N=C(/CCCl)C1CCC1